**Calculated vibrations (gas phase, harmonic)**

COC(CC(C)=O)(OC)N(C)C, C8H17NO3:

Frequencies (harmonic, cm-1): 43, 63, 95, 102, 119, 140, 159, 174, 186, 216, 225, 235, 257, 294, 328, 370, 395, 423, 442, 489, 512, 561, 582, 657, 749, 832, 873, 955, 984, 1019, 1070, 1072, 1075, 1098, 1125, 1139, 1175, 1187, 1191, 1193, 1216, 1226, 1236, 1262, 1290, 1320, 1347, 1391, 1440, 1466, 1468, 1472, 1480, 1486, 1490, 1492, 1498, 1507, 1509, 1514, 1517, 1527, 1533, 1771, 2950, 2956, 3041, 3042, 3051, 3066, 3085, 3089, 3117, 3122, 3126, 3130, 3147, 3152, 3153, 3166, 3167
Zero-point energy: 6.870 eV
Entropy at 298.15 K (vibrations below 60 cm^-1 counted as 60): 499.7 J/(mol K)
Rotational constants (GHz): 1.170, 0.766, 0.692

CN(C)CSSC[N+](=O)[O-], C4H10N2O2S2:

Frequencies (harmonic, cm-1): 47, 72, 90, 103, 109, 183, 226, 239, 249, 265, 309, 380, 397, 437, 456, 522, 562, 701, 730, 802, 856, 911, 916, 936, 1068, 1076, 1123, 1164, 1198, 1220, 1279, 1291, 1322, 1342, 1396, 1431, 1443, 1457, 1483, 1491, 1503, 1510, 1518, 1620, 2947, 2955, 2962, 3083, 3084, 3085, 3111, 3130, 3131, 3182
Zero-point energy: 4.222 eV
Entropy at 298.15 K (vibrations below 60 cm^-1 counted as 60): 453.0 J/(mol K)
Rotational constants (GHz): 1.106, 1.017, 0.671

C/N=C(/CN)Cc1ccc(F)cc1, C10H13FN2:

Frequencies (harmonic, cm-1): 9, 22, 58, 83, 106, 138, 185, 211, 253, 278, 329, 386, 417, 424, 437, 452, 511, 577, 634, 652, 709, 762, 791, 832, 841, 853, 914, 928, 950, 963, 980, 1035, 1068, 1113, 1118, 1122, 1156, 1180, 1182, 1188, 1216, 1267, 1269, 1294, 1323, 1352, 1383, 1405, 1439, 1448, 1477, 1483, 1495, 1530, 1552, 1642, 1659, 1681, 1732, 3020, 3022, 3048, 3060, 3088, 3097, 3116, 3180, 3187, 3216, 3217, 3498, 3570
Zero-point energy: 5.878 eV
Entropy at 298.15 K (vibrations below 60 cm^-1 counted as 60): 478.4 J/(mol K)
Rotational constants (GHz): 1.504, 0.390, 0.377